A relaxed molecule, computed positions (Å). Atoms in the order of the SMILES, hydrogens last

## N#CCNC(=S)N[N+](=O)[O-]

Angles: N1–C2–C3 180°, C2–C3–N4 109°, C3–N4–C5 120°, N4–C5–S6 125°, N4–C5–N7 118°, S6–C5–N7 117°, C5–N7–N8 130°, N7–N8–O9 119°, N7–N8–O10 115°, O9–N8–O10 126°

{"atoms": ["N", "C", "C", "N", "C", "S", "N", "N", "O", "O", "H", "H", "H", "H"],
 "positions": [[1.36, 2.85, 2.1], [0.51, 2.26, 1.59], [-0.57, 1.51, 0.94], [-0.01, 0.37, 0.26], [-0.8, -0.46, -0.42], [-2.44, -0.3, -0.57], [-0.21, -1.55, -1.06], [1.11, -1.91, -1.13], [1.94, -1.23, -0.55], [1.33, -2.91, -1.79], [-1.09, 2.16, 0.24], [-1.3, 1.19, 1.69], [0.98, 0.18, 0.28], [-0.82, -2.17, -1.58]]}